Isomers (computed, gas phase, 298.15 K)

C13H13NO3 (±0.7 kcal/mol):

| isomer | ΔH relative to the lowest isomer listed (kcal/mol) |
| --- | --- |
| C=CC[C@H]1C(=O)NC(=O)[C@@H]1Oc1ccccc1 | 0.0 |
| C#Cc1ccc2c(c1C=O)[C@H](OC)[C@H](O)CN2 | 53.3 |

C11H16 (±0.2 kcal/mol):

| isomer | ΔH relative to the lowest isomer listed (kcal/mol) |
| --- | --- |
| C=CC/C=C/[C@H]1C[C@H]1C(=C)C | 0.0 |
| C=CC/C=C\[C@H]1C[C@@H]1C(=C)C | 0.3 |
| C=CC/C=C/[C@H]1C[C@@H]1C(=C)C | 0.5 |
| C=CC/C=C\[C@H]1C[C@H]1C(=C)C | 1.0 |

C5H12N2S (±0.4 kcal/mol):

| isomer | ΔH relative to the lowest isomer listed (kcal/mol) |
| --- | --- |
| NC1CCN(S)CC1 | 0.0 |
| NCN1CC[C@H](S)C1 | 0.3 |

C7H11NOS (±0.2 kcal/mol):

| isomer | ΔH relative to the lowest isomer listed (kcal/mol) |
| --- | --- |
| C=C[C@H](N)S/C=C\[C@H]1CO1 | 0.0 |
| C=C[C@H](N)S/C=C\[C@@H]1CO1 | 0.3 |
| C=C[C@H](N)S/C=C/[C@H]1CO1 | 0.6 |
| C=C[C@H](N)S/C=C/[C@@H]1CO1 | 1.0 |

C9H17N5O2S (±0.3 kcal/mol):

| isomer | ΔH relative to the lowest isomer listed (kcal/mol) |
| --- | --- |
| C#C[C@]1(S(N)(=O)=O)N[C@H](NC)C[C@@H]2CNN[C@@H]21 | 0.0 |
| C#C[C@]1(S(N)(=O)=O)N[C@@H](NC)C[C@H]2CNN[C@H]21 | 0.0 |
| C#C[C@]1(S(N)(=O)=O)N[C@H](NC)C[C@H]2CNN[C@@H]21 | 2.0 |
| C#C[C@]1(S(N)(=O)=O)N[C@H](NC)C[C@H]2CNN[C@H]21 | 2.7 |

C4H3N3OS (±0.4 kcal/mol):

| isomer | ΔH relative to the lowest isomer listed (kcal/mol) |
| --- | --- |
| O=Cc1ncnc(S)n1 | 0.0 |
| O=Cc1cnnnc1S | 41.2 |
| c1nnnc2c1OCS2 | 45.7 |
| C#COCc1nnsn1 | 71.8 |
| COC#Cc1nnns1 | 80.2 |